Electron affinities of radicals, computed (gas phase, 298.15 K, ±0.019 eV)

| radical | anion | electron affinity (eV) |
| --- | --- | --- |
| C=C[CH]S(C)(=O)=O | C=C[CH-]S(C)(=O)=O | 2.066 |
| [CH2]S(=O)(=O)CC=C | C=CCS([CH2-])(=O)=O | 2.290 |